A relaxed molecule: calculated positions (Å); atoms in the order of the SMILES, hydrogens last

O=C(Cc1ccccc1)C1CC1:

O1: at (-1.929, -1.820, 0.776)
C2: at (-1.311, -0.779, 0.864)
C3: at (0.038, -0.712, 1.553)
C4: at (1.123, -0.371, 0.561)
C5: at (1.799, 0.846, 0.614)
C6: at (2.778, 1.154, -0.326)
C7: at (3.089, 0.247, -1.330)
C8: at (2.419, -0.972, -1.391)
C9: at (1.441, -1.276, -0.452)
C10: at (-1.824, 0.488, 0.287)
C11: at (-3.324, 0.696, 0.346)
C12: at (-2.680, 0.379, -0.955)
H13: at (-0.002, 0.054, 2.331)
H14: at (0.221, -1.679, 2.018)
H15: at (1.562, 1.553, 1.399)
H16: at (3.297, 2.101, -0.270)
H17: at (3.851, 0.484, -2.060)
H18: at (2.657, -1.684, -2.169)
H19: at (0.916, -2.222, -0.502)
H20: at (-1.189, 1.356, 0.382)
H21: at (-3.668, 1.703, 0.522)
H22: at (-3.880, -0.093, 0.826)
H23: at (-2.575, 1.166, -1.685)
H24: at (-2.810, -0.622, -1.337)